**Computed reaction enthalpies from bond strengths (isolated molecules, 298.15 K, bond dissociation enthalpies in kJ/mol, ±2 kJ/mol)**

CS(=O)(=O)C(N)C(=O)NCO + Cl -> OCCl + CS(=O)(=O)C(N)C(N)=O; broken C-N in CS(=O)(=O)C(N)C(=O)NCO 421.5, Cl-H in Cl 431.1; formed C-Cl in OCCl 348.1, N-H in CS(=O)(=O)C(N)C(N)=O 480.5; ΔH 852.6 - 828.6 = 24.0 kJ/mol